**Calculated reaction enthalpies from bond strengths (isolated molecules, 298.15 K, bond dissociation enthalpies in kJ/mol, machine-learned potential, ±2 kJ/mol)**

CC#CNC(CF)C(=O)O + methane, C → CCF + CC#CNCC(=O)O: ΔH 14 kJ/mol
  broken: C-C in CC#CNC(CF)C(=O)O 298, C-H in methane, C 438
  formed: C-C in CCF 388, C-H in CC#CNCC(=O)O 334